Distorted molecules: computed positions (Å) and forces (kcal/mol/Å, ±0.2); atoms in the order of the SMILES, hydrogens last

COCC/N=C/c1ccccc1

Energy above the relaxed shape: 15.7 kcal/mol

25
positions, forces
C 1.449 3.157 1.874 -0.5 0.4 0.1
O 1.169 2.482 0.672 -0.5 0.1 -0.7
C 0.025 3.003 0.034 1.0 0.1 0.4
C -0.259 2.160 -1.187 -0.9 -0.1 0.2
N -0.725 0.848 -0.786 -0.1 1.0 0.0
C 0.073 -0.123 -0.973 6.2 -1.0 -2.8
C -0.251 -1.500 -0.578 -47.4 19.2 18.4
C -1.551 -1.719 0.061 168.5 -193.5 -42.8
C -1.741 -3.123 0.402 -16.9 56.6 -2.4
C -0.811 -4.132 0.156 -0.4 10.2 -1.8
C 0.398 -3.827 -0.455 1.3 0.1 -0.7
C 0.675 -2.513 -0.821 -9.1 -0.9 4.5
H 1.630 4.223 1.697 0.0 -0.1 0.1
H 2.342 2.709 2.298 0.3 -0.1 0.3
H 0.622 3.056 2.584 0.1 0.0 -0.1
H -0.834 2.975 0.713 -0.2 0.0 0.1
H 0.200 4.045 -0.262 -0.1 -0.4 0.1
H -1.049 2.643 -1.764 0.2 -0.1 0.0
H 0.646 2.111 -1.802 0.2 -0.1 -0.1
H 1.053 0.024 -1.442 0.3 1.1 -0.4
H -2.174 -1.019 0.223 -99.3 110.6 25.9
H -2.681 -3.362 0.880 -0.5 -5.5 1.1
H -1.031 -5.151 0.441 -1.1 0.9 0.5
H 1.122 -4.606 -0.647 0.1 -0.1 0.0
H 1.617 -2.269 -1.296 -1.3 1.2 0.3

OB(O)/C=C\C=N\Oc1ccccc1

Energy above the relaxed shape: 22.0 kcal/mol

24
positions, forces
O -2.321 -0.797 -3.299 22.6 2.8 -53.7
B -1.384 -0.609 -4.410 52.1 33.0 296.2
O -1.578 -0.737 -5.591 -47.5 -26.3 -210.5
C 0.085 -0.169 -3.845 -20.5 -7.3 -27.1
C 0.584 0.034 -2.609 -6.6 -2.0 -1.8
C -0.153 -0.105 -1.368 0.1 -0.1 0.0
N 0.485 0.125 -0.279 0.5 0.1 -1.1
O -0.373 -0.046 0.807 -0.2 0.2 1.8
C 0.240 0.175 2.019 -0.9 -0.4 -1.2
C 1.596 0.430 2.179 -0.1 0.1 0.2
C 2.090 0.627 3.466 -0.1 -0.3 0.1
C 1.254 0.568 4.573 -0.2 0.2 0.0
C -0.102 0.310 4.391 -0.4 -0.4 -0.4
C -0.614 0.113 3.116 0.6 0.3 1.3
H -3.178 -1.057 -3.640 -7.3 -1.7 4.9
H -2.466 -0.997 -5.837 0.6 -0.3 -8.2
H 0.777 -0.021 -4.666 6.8 1.9 1.5
H 1.620 0.326 -2.484 0.0 0.0 -0.8
H -1.199 -0.388 -1.363 -0.1 -0.1 -0.6
H 2.243 0.474 1.319 0.0 0.1 -0.2
H 3.144 0.825 3.597 0.3 0.1 0.0
H 1.651 0.723 5.566 0.1 0.0 -0.1
H -0.766 0.263 5.243 0.3 0.0 -0.2
H -1.663 -0.087 2.955 0.0 0.0 -0.2